Computed enthalpies of homolysis of NC1CCN(Cl)C1 (gas phase, 298.15 K, some bonds left out, machine-learned potential, ±0.4 kcal/mol)

bond: radicals formed | enthalpy of homolysis (kcal/mol)
- N-H: [NH]C1CCN(Cl)C1 + [H] | 100.7
- C-H: NC1[CH]CN(Cl)C1 + [H] | 98.7
- C-H: N[C]1CCN(Cl)C1 + [H] | 92.1
- C-N: [NH2] + ClN1C[CH]CC1 | 84.9
- Cl-N: NC1CC[N]C1 + [Cl] | 55.6